Isomers, computed (gas phase, 298.15 K, ±0.01 eV)

C12H14F4N2OS2:

{"isomer": "C[C@@H]1C[C@H](F)SC[C@]1(CSc1cnccn1)OC(F)(F)F", "enthalpy_above_the_lowest_of_these_ev": 0.132}
{"isomer": "C[C@@H]1C[C@@H](F)SC[C@@]1(CSc1cnccn1)OC(F)(F)F", "enthalpy_above_the_lowest_of_these_ev": 0.061}
{"isomer": "C[C@@H]1C[C@H](F)SC[C@@]1(CSc1cnccn1)OC(F)(F)F", "enthalpy_above_the_lowest_of_these_ev": 0.038}
{"isomer": "C[C@@H]1C[C@@H](F)SC[C@]1(CSc1cnccn1)OC(F)(F)F", "enthalpy_above_the_lowest_of_these_ev": 0.000}

C6H10F3NO2:

{"isomer": "C/N=C(/CCOC)OC(F)(F)F", "enthalpy_above_the_lowest_of_these_ev": 0.028}
{"isomer": "C/N=C(\\CCOC)OC(F)(F)F", "enthalpy_above_the_lowest_of_these_ev": 0.000}

C9H20N2O2:

{"isomer": "CCO[C@@]1(C)C[C@@H](CCO)NCN1", "enthalpy_above_the_lowest_of_these_ev": 0.053}
{"isomer": "CCO[C@@]1(C)C[C@H](CCO)NCN1", "enthalpy_above_the_lowest_of_these_ev": 0.000}